Calculated reaction energies (isolated molecules, 298.15 K, from a machine-learned potential, ±5 kJ/mol):

reaction,type,reaction enthalpy (kJ/mol)
CSC1Cc2c(C(C)=O)cnc(CN)c2C(Br)(CN)O1 + OO -> CC(=O)c1cnc(CN)c2c1CC(S(C)=O)OC2(Br)CN + O,oxidation of the sulfur atom with hydrogen peroxide,-210.3
CSC1Cc2c(C(C)=O)cnc(CN)c2C(Br)(CN)O1 + CN -> CN=C(C)c1cnc(CN)c2c1CC(SC)OC2(Br)CN + O,imine formation with methylamine,2.5